Computed proton affinities of CC(C)(Br)CO (gas phase, 298.15 K, ±0.4 kcal/mol):

ion formed	atom	proton affinity (kcal/mol)
CC(C)(Br)C[OH2+]	O	187.5